**Bonds broken and formed (computed, isolated molecules, 298.15 K, bond dissociation enthalpies in kJ/mol, machine-learned potential, ±2 kJ/mol)**

C=C(COC=CCO)[N+](=O)[O-] + chlorine (ClCl) → OCC=COCCl + C=C(Cl)[N+](=O)[O-]: ΔH -60.7 kJ/mol
  broken: C-C in C=C(COC=CCO)[N+](=O)[O-] 441.2, Cl-Cl in chlorine (ClCl) 242.0
  formed: C-Cl in OCC=COCCl 346.4, C-Cl in C=C(Cl)[N+](=O)[O-] 397.5